Proton affinities, calculated (gas phase, 298.15 K, from a machine-learned potential, ±0.5 kcal/mol)

OB(O)c1scc2c1N(CNc1cnsn1)CCC2:

ion formed	atom	proton affinity (kcal/mol)
OB(O)c1scc2c1[NH+](CNc1cnsn1)CCC2	N	228.3
OB(O)c1scc2c1N(C[NH2+]c1cnsn1)CCC2	N	221.4
OB(O)c1scc2c1N(CNc1cns[nH+]1)CCC2	N	220.5
OB(O)c1scc2c1N(CNc1c[nH+]sn1)CCC2	N	211.7
OB([OH2+])c1scc2c1N(CNc1cnsn1)CCC2	O	186.5

COC(=C=O)CC1CCC1:

ion formed	atom	proton affinity (kcal/mol)
C[OH+]C(=C=O)CC1CCC1	O	189.8
COC(=C=[OH+])CC1CCC1	O	179.4

CN(C)C(N)C(=O)NCCN:

ion formed	atom	proton affinity (kcal/mol)
C[NH+](C)C(N)C(=O)NCCN	N	238.4
CN(C)C(N)C(=O)NCC[NH3+]	N	234.2
CN(C)C(N)C(=[OH+])NCCN	O	231.1
CN(C)C([NH3+])C(=O)NCCN	N	229.1

O=CC1CN(Cl)CCO1:

ion formed	atom	proton affinity (kcal/mol)
O=CC1C[NH+](Cl)CCO1	N	209.4
[OH+]=CC1CN(Cl)CCO1	O	192.2
O=CC1CN(Cl)CC[OH+]1	O	189.4

C=CC1CC1CO:

ion formed	atom	proton affinity (kcal/mol)
C=CC1CC1C[OH2+]	O	196.0

C=CC1(C)SC1C#N:

ion formed	atom	proton affinity (kcal/mol)
C=CC1(C)SC1C#[NH+]	N	191.3
C=CC1(C)[SH+]C1C#N	S	188.6